Geometry (computed, gas phase, Å, at the energy minimum)

CC(=O)c1cc([SiH3])on1, C5H7NO2Si

16
C5H7NO2Si
H 0.324 -1.664 -1.058
H 3.643 1.371 1.310
H 2.264 2.366 0.760
H -3.890 -1.503 -0.001
O -1.486 0.687 0.292
N -0.222 1.070 0.689
H -2.613 -2.391 -1.857
H -3.636 -0.203 -2.014
O 2.789 -0.574 -0.059
C -1.405 -0.451 -0.452
C 0.595 0.175 0.190
H 2.104 1.413 2.218
C 2.563 1.429 1.230
C -0.101 -0.820 -0.547
C 2.063 0.273 0.417
Si -2.991 -1.176 -1.119

Rotational constants (GHz): 4.169, 0.706, 0.611

C=Cc1cc(Br)cc(C[C@@H]2C[C@H]3CCCNC[C@H]3C2)c1, C18H24BrN

44
C18H24BrN
H -2.746 -4.106 -2.706
H -0.105 -1.131 0.663
H 0.667 -3.692 -4.375
Br -4.416 -2.514 -0.907
H 2.813 1.222 0.202
H 1.493 -0.747 1.294
H 0.738 -1.659 -3.235
C -2.028 -1.059 -1.391
C -0.292 -3.989 -3.967
H 1.189 0.585 3.287
H 1.844 -0.571 -1.075
H -1.732 -5.547 -3.926
C -0.784 -5.185 -4.300
H 2.439 2.338 2.354
H 2.374 3.620 1.168
H 1.417 2.755 4.452
C -0.237 -1.821 -2.790
N 1.005 3.785 2.716
H -0.394 -0.145 3.202
C -2.181 -3.208 -2.505
C -0.428 1.938 3.734
H 0.231 2.769 0.319
H -0.238 -5.838 -4.964
C 0.933 2.095 0.820
H -2.474 -0.319 -0.740
C 0.010 0.397 -1.628
C -2.710 -2.237 -1.677
H 0.066 3.863 4.550
H -0.666 1.156 -1.229
H 0.441 0.807 -2.544
H 0.237 4.243 2.243
C -0.774 -0.844 -1.952
C 0.534 3.110 3.914
C -0.919 -3.003 -3.076
H -0.724 1.600 4.730
C 0.122 0.916 1.440
C 1.841 1.449 -0.245
C 0.647 -0.343 0.730
H -0.929 1.052 1.168
C 1.750 2.960 1.777
C 0.161 0.763 2.956
H 2.019 2.107 -1.097
H -1.342 2.284 3.239
C 1.148 0.142 -0.628

Rotational constants (GHz): 0.417, 0.123, 0.100